Reaction enthalpies from bond strengths (computed, gas phase, 298.15 K, bond dissociation enthalpies in kJ/mol, from a machine-learned potential, ±3 kJ/mol):

O=S(=O)(C1CCc2[nH]ccc2C1)C(Cc1ncn[nH]1)c1nncs1 + hydrogen ([H][H]) -> O=S(=O)(Cc1nncs1)C1CCc2[nH]ccc2C1 + Cc1ncn[nH]1: ΔH -29 kJ/mol
  broken: C-C in O=S(=O)(C1CCc2[nH]ccc2C1)C(Cc1ncn[nH]1)c1nncs1 308, H-H in hydrogen ([H][H]) 435
  formed: C-H in O=S(=O)(Cc1nncs1)C1CCc2[nH]ccc2C1 386, C-H in Cc1ncn[nH]1 386

O=S(=O)(CC=Nc1ccccc1)C1CS1 + hydrogen chloride (Cl) -> O=S(=O)(CC=Nc1cccc(Cl)c1)C1CS1 + hydrogen ([H][H]): ΔH 64 kJ/mol
  broken: C-H in O=S(=O)(CC=Nc1ccccc1)C1CS1 473, Cl-H in hydrogen chloride (Cl) 431
  formed: C-Cl in O=S(=O)(CC=Nc1cccc(Cl)c1)C1CS1 405, H-H in hydrogen ([H][H]) 435